**Reaction enthalpies from bond strengths (computed, gas phase, 298.15 K, bond dissociation enthalpies in kcal/mol, machine-learned potential, ±0.5 kcal/mol)**

CNC(=O)C(N)Br + hydrogen chloride, Cl -> NCl + CNC(=O)CBr
Broken: N-C in CNC(=O)C(N)Br 85.6, Cl-H in hydrogen chloride, Cl 103.0
Formed: N-Cl in NCl 61.3, C-H in CNC(=O)CBr 94.6
ΔH = 188.6 - 155.9 = 32.7 kcal/mol